Torsional energies of O[C@@H]1CO1, computed (isolated molecules, the rest relaxed at each angle, atoms numbered as in the SMILES, hydrogens last, from a machine-learned potential, ±0.1 kcal/mol)

H5-O1-C2-C3 angle (degrees): torsional energy (kcal/mol)
- 0: 0.7
- 60: 0.4
- 120: 0.7
- 180: 0.8
- 240: 2.5
- 300: 2.8